Electron affinities of radicals, computed (isolated molecules, 298.15 K, from a machine-learned potential, ±2 kJ/mol)

radical: anion; electron affinity (kJ/mol)
C#CC1CN(C([NH])=O)CCO1: C#CC1CN(C([NH-])=O)CCO1; 277
[C]#CC1CN(C(N)=O)CCO1: [C-]#CC1CN(C(N)=O)CCO1; 325